Conformers (calculated, gas phase, atoms numbered as in the SMILES, hydrogens last, ±0.1 kcal/mol)

C[C@@]1(C(F)F)[C@@H](/C=N\O)CNC[C@@H]2CSCC[C@@H]21

conformer: shape, relative energy (kcal/mol)
- 1: C1-C2-C3-F4 -63°; C2-C6-C7-N8 -117°; C7-N8-O9-H25 177°; C12 on C13 axial; C2 on C18 equatorial, 0.00
- 2: C1-C2-C3-F4 172°; C2-C6-C7-N8 89°; C7-N8-O9-H25 -5°; C12 on C13 axial; C2 on C18 equatorial; hydrogen bond O9-H···N11 1.89 Å, 2.96
- 3: C1-C2-C3-F4 62°; C2-C6-C7-N8 -103°; C7-N8-O9-H25 -178°, 3.30
- 4: C1-C2-C3-F4 52°; C2-C6-C7-N8 -97°; C7-N8-O9-H25 -178°; C12 on C13 axial; C2 on C18 equatorial, 3.41

C[C@@]1(C(F)F)[C@@H]2CCSC[C@H]2CNC[C@@H]1/C=N/O

- 1: C1-C2-C3-F4 45°; C14-C15-C16-N17 113°; C16-N17-O18-H38 -180°, 0.00
- 2: C1-C2-C3-F4 -57°; C14-C15-C16-N17 112°; C16-N17-O18-H38 -179°, 0.90
- 3: C1-C2-C3-F4 -55°; C14-C15-C16-N17 128°; C16-N17-O18-H38 179°, 1.40
- 4: C1-C2-C3-F4 -57°; C14-C15-C16-N17 117°; C16-N17-O18-H38 180°; C2 on C6 equatorial; C12 on C11 equatorial, 2.60

C[C@@]1(C(F)F)CCC[C@@H]2CCC[C@]2(C(N)=O)C1

- 1: C1-C2-C3-F4 58°; C12-C13-C14-N15 -54°; C13-C14-N15-H35 -13°, 0.00
- 2: C1-C2-C3-F4 -179°; C12-C13-C14-N15 -51°; C13-C14-N15-H35 -173°, 0.92
- 3: C1-C2-C3-F4 54°; C12-C13-C14-N15 -44°; C13-C14-N15-H35 -174°, 1.52
- 4: C1-C2-C3-F4 61°; C12-C13-C14-N15 89°; C13-C14-N15-H35 -168°, 1.84

C[C@@]1(C(F)F)CCC[C@H]2CCC[C@@]2(C(N)=O)C1

- 1: C1-C2-C3-F4 -57°; C12-C13-C14-N15 54°; C13-C14-N15-H35 167°, 0.00
- 2: C1-C2-C3-F4 -64°; C12-C13-C14-N15 56°; C13-C14-N15-H35 166°, 0.85
- 3: C1-C2-C3-F4 60°; C12-C13-C14-N15 52°; C13-C14-N15-H35 20°, 2.14
- 4: C1-C2-C3-F4 178°; C12-C13-C14-N15 83°; C13-C14-N15-H35 -19°, 2.88
- 5: C1-C2-C3-F4 178°; C12-C13-C14-N15 -172°; C13-C14-N15-H35 173°, 4.60

C[C@@]1(C(F)F)CCC[C@H]2CCC[C@]2(C(N)=O)C1

- 1: C1-C2-C3-F4 -63°; C12-C13-C14-N15 -59°; C13-C14-N15-H35 -173°, 0.00
- 2: C1-C2-C3-F4 57°; C12-C13-C14-N15 -51°; C13-C14-N15-H35 -171°, 1.05
- 3: C1-C2-C3-F4 -175°; C12-C13-C14-N15 72°; C13-C14-N15-H35 179°, 1.39
- 4: C1-C2-C3-F4 177°; C12-C13-C14-N15 102°; C13-C14-N15-H35 -170°, 1.67
- 5: C1-C2-C3-F4 -173°; C12-C13-C14-N15 59°; C13-C14-N15-H35 -170°, 2.44

C[C@@]1(C(F)F)NCO[C@@H](N)[C@@H]1N

- 1: C1-C2-C3-F4 -51°; O8-C9-N10-H21 51°; C9-C11-N12-H24 46°; C1 on C2 equatorial; C3 on C2 axial; N10 on C9 equatorial; N12 on C11 equatorial, 0.00
- 2: C1-C2-C3-F4 -50°; O8-C9-N10-H21 50°; C9-C11-N12-H24 175°; C1 on C2 equatorial; C3 on C2 axial; N10 on C9 equatorial; N12 on C11 equatorial, 1.69
- 3: C1-C2-C3-F4 -168°; O8-C9-N10-H21 -71°; C9-C11-N12-H24 -74°; C1 on C2 equatorial; C3 on C2 axial; N10 on C9 equatorial; N12 on C11 equatorial, 3.12
- 4: C1-C2-C3-F4 -57°; O8-C9-N10-H21 52°; C9-C11-N12-H24 163°, 5.53
- 5: C1-C2-C3-F4 -51°; O8-C9-N10-H21 -48°; C9-C11-N12-H24 -151°; C1 on C2 equatorial; C3 on C2 axial; N10 on C9 equatorial; N12 on C11 equatorial, 5.97